**Calculated bond dissociation enthalpies of O=C(O)c1cccc(CCCO)c1 (isolated molecules, 298.15 K, machine-learned potential, ±0.6 kcal/mol)**

bond,radicals formed,bond dissociation enthalpy (kcal/mol)
C-C,[CH2]c1cccc(C(=O)O)c1 + [CH2]CO,78.6
C-C,[CH2]Cc1cccc(C(=O)O)c1 + [CH2]O,87.7
C-H,O=C(O)c1cccc([CH]CCO)c1 + [H],88.9
C-O,[CH2]CCc1cccc(C(=O)O)c1 + [OH],94.9
C-H,O=C(O)c1cccc(CC[CH]O)c1 + [H],95.1
C-H,O=C(O)c1cccc(C[CH]CO)c1 + [H],100.4
C-C,O=C(O)c1c[c]ccc1 + [CH2]CCO,104.2
O-H,[O]CCCc1cccc(C(=O)O)c1 + [H],104.9
C-C,O=[C]O + OCCCc1c[c]ccc1,106.9
O-H,[O]C(=O)c1cccc(CCCO)c1 + [H],109.1
C-O,O=[C]c1cccc(CCCO)c1 + [OH],109.4
C-H,O=C(O)c1cc[c]c(CCCO)c1 + [H],112.5
C-H,O=C(O)c1c[c]cc(CCCO)c1 + [H],112.7
C-H,O=C(O)c1[c]c(CCCO)ccc1 + [H],113.5
C-H,O=C(O)c1[c]ccc(CCCO)c1 + [H],113.9